## Calculated reaction enthalpies from bond strengths (isolated molecules, 298.15 K, bond dissociation enthalpies in kJ/mol, ±2 kJ/mol)

CCc1cncc(C(C)C)c1 + hydrogen ([H][H]) -> CCc1cncc(CC)c1 + methane (C)
Broken: C-C in CCc1cncc(C(C)C)c1 320.7, H-H in hydrogen ([H][H]) 435.4
Formed: C-H in CCc1cncc(CC)c1 365.7, C-H in methane (C) 438.0
ΔH = 756.1 - 803.7 = -47.6 kJ/mol